Computed electron affinities of radicals (isolated molecules, 298.15 K, machine-learned potential, ±2 kJ/mol):

radical                        anion                           electron affinity (kJ/mol)
CN(C)[C]1C(=O)NC1c1ccc(Cl)cc1  CN(C)[C-]1C(=O)NC1c1ccc(Cl)cc1  141
COC(=O)[C]1CC(=O)N1            COC(=O)[C-]1CC(=O)N1            150
COC(=O)C1[C](C#N)NC1=O         COC(=O)C1C(=O)N[C-]1C#N         192
CN(C)C1NC(=O)[C]1Cl            CN(C)C1NC(=O)[C-]1Cl            199
COC(=O)C1[CH]C(=O)N1           COC(=O)C1[CH-]C(=O)N1           201
CN(C)C1NC(=O)[C]1OC(F)(F)F     CN(C)C1NC(=O)[C-]1OC(F)(F)F     229
COC(=O)[C]1CNC1=O              COC(=O)[C-]1CNC1=O              253
COC(=O)C1C[N]C1=O              COC(=O)C1C[N-]C1=O              296
COC(=O)C1CC(=O)[N]1            COC(=O)C1CC(=O)[N-]1            299
COC(=O)[C]1C(=O)NC1C#N         COC(=O)[C-]1C(=O)NC1C#N         324
CN(C)C1[N]C(=O)C1Cl            CN(C)C1[N-]C(=O)C1Cl            327
CN(C)C1[N]C(=O)C1OC(F)(F)F     CN(C)C1[N-]C(=O)C1OC(F)(F)F     336
COC(=O)C1C(=O)[N]C1C#N         COC(=O)C1C(=O)[N-]C1C#N         371